Computed reaction enthalpies from bond strengths (isolated molecules, 298.15 K, bond dissociation enthalpies in kcal/mol, ±0.5 kcal/mol)

O=C(CS)OCS + CCl -> C + O=C(CS)OC(S)Cl
Broken: H-C in O=C(CS)OCS 97.3, C-Cl in CCl 83.6
Formed: H-C in C 104.7, C-Cl in O=C(CS)OC(S)Cl 77.2
ΔH = 180.9 - 181.9 = -1.0 kcal/mol

O=C(CS)OC[N+](=O)[O-] + CCl -> CC(=O)OC[N+](=O)[O-] + SCCl
Broken: C-C in O=C(CS)OC[N+](=O)[O-] 88.5, C-Cl in CCl 83.6
Formed: C-C in CC(=O)OC[N+](=O)[O-] 98.4, C-Cl in SCCl 76.0
ΔH = 172.1 - 174.4 = -2.3 kcal/mol